Vibrations (computed, isolated molecules, harmonic):

O=C(N[C@@H]1CCCNC1)[C@H]1C[C@@H](S(=O)(=O)NC2CCCC2)CCS1, C16H29N3O3S2:

Harmonic vibrations (cm^-1): 16, 30, 47, 54, 66, 71, 77, 96, 98, 140, 160, 180, 188, 210, 232, 236, 249, 266, 278, 301, 315, 338, 353, 383, 393, 405, 432, 452, 457, 484, 493, 506, 512, 544, 548, 587, 594, 612, 673, 682, 684, 721, 732, 749, 754, 791, 797, 827, 852, 860, 868, 872, 880, 886, 906, 915, 920, 928, 944, 952, 970, 978, 989, 1023, 1035, 1039, 1044, 1053, 1066, 1071, 1091, 1116, 1118, 1132, 1143, 1164, 1174, 1188, 1194, 1197, 1201, 1206, 1228, 1239, 1252, 1260, 1264, 1265, 1289, 1297, 1315, 1318, 1330, 1336, 1341, 1343, 1351, 1352, 1353, 1356, 1359, 1366, 1372, 1378, 1387, 1393, 1398, 1405, 1408, 1472, 1476, 1477, 1484, 1486, 1488, 1489, 1492, 1496, 1497, 1500, 1502, 1519, 1569, 1700, 3018, 3025, 3031, 3034, 3035, 3038, 3040, 3052, 3056, 3059, 3061, 3071, 3072, 3075, 3076, 3082, 3088, 3090, 3091, 3101, 3110, 3116, 3116, 3120, 3134, 3143, 3410, 3512, 3573
Zero-point energy: 1213 kJ/mol
Entropy at 298.15 K (vibrations below 60 cm^-1 counted as 60): 665.0 J/(mol K)
Rotational constants (GHz): 0.312, 0.156, 0.126

CC(C)(C)c1conn1, C6H10N2O:

Harmonic vibrations (cm^-1): 57, 146, 189, 233, 285, 291, 322, 337, 339, 448, 477, 591, 641, 650, 734, 844, 846, 952, 959, 968, 975, 1026, 1052, 1058, 1144, 1180, 1248, 1252, 1320, 1327, 1401, 1402, 1430, 1442, 1486, 1495, 1496, 1510, 1512, 1527, 1629, 3030, 3033, 3036, 3106, 3111, 3112, 3117, 3123, 3126, 3296
Zero-point energy: 415 kJ/mol
Entropy at 298.15 K (vibrations below 60 cm^-1 counted as 60): 383.0 J/(mol K)
Rotational constants (GHz): 3.151, 1.226, 1.092

CC(C)c1ccnc(C(C)(C)C)c1, C12H19N:

Harmonic vibrations (cm^-1): 29, 41, 107, 133, 140, 231, 234, 239, 259, 279, 303, 311, 321, 332, 334, 343, 381, 461, 476, 494, 547, 569, 674, 725, 780, 806, 857, 883, 909, 934, 934, 950, 957, 964, 976, 987, 1010, 1048, 1053, 1096, 1120, 1139, 1151, 1188, 1241, 1247, 1250, 1274, 1309, 1332, 1352, 1379, 1392, 1397, 1403, 1420, 1424, 1446, 1483, 1493, 1494, 1497, 1497, 1504, 1509, 1510, 1512, 1518, 1532, 1611, 1647, 3026, 3028, 3032, 3033, 3034, 3037, 3099, 3101, 3104, 3107, 3107, 3112, 3117, 3119, 3131, 3134, 3162, 3188, 3206
Zero-point energy: 749 kJ/mol
Entropy at 298.15 K (vibrations below 60 cm^-1 counted as 60): 480.2 J/(mol K)
Rotational constants (GHz): 1.308, 0.508, 0.434

Nc1ccc([C@@H](N)[C@@H]2CC[C@@H]3NCCC[C@]34SCCC[C@H]24)cc1, C19H29N3S:

Harmonic vibrations (cm^-1): 39, 50, 52, 93, 114, 135, 149, 169, 203, 203, 222, 245, 250, 262, 280, 298, 317, 325, 339, 365, 373, 402, 406, 416, 424, 431, 438, 465, 476, 507, 528, 555, 563, 574, 594, 635, 650, 657, 698, 719, 748, 774, 785, 808, 825, 832, 847, 854, 856, 858, 867, 882, 902, 918, 925, 949, 955, 971, 989, 1000, 1022, 1025, 1032, 1041, 1049, 1080, 1091, 1098, 1107, 1116, 1123, 1140, 1142, 1152, 1160, 1175, 1185, 1190, 1201, 1206, 1216, 1223, 1250, 1257, 1278, 1297, 1300, 1305, 1312, 1319, 1329, 1345, 1350, 1351, 1353, 1364, 1370, 1376, 1383, 1388, 1389, 1394, 1404, 1410, 1419, 1431, 1470, 1471, 1480, 1487, 1490, 1493, 1497, 1501, 1504, 1510, 1554, 1632, 1655, 1661, 1674, 2862, 2924, 2966, 2980, 3007, 3008, 3020, 3023, 3028, 3033, 3042, 3048, 3059, 3082, 3089, 3092, 3096, 3102, 3107, 3111, 3153, 3166, 3175, 3198, 3455, 3524, 3559, 3562, 3664
Zero-point energy: 1217 kJ/mol
Entropy at 298.15 K (vibrations below 60 cm^-1 counted as 60): 600.4 J/(mol K)
Rotational constants (GHz): 0.569, 0.133, 0.122

O=C(Cc1c[nH]nn1)[C@@H]1CCCS[C@@H]1[N+](=O)[O-], C9H12N4O3S:

Harmonic vibrations (cm^-1): 21, 33, 45, 66, 74, 107, 135, 162, 191, 245, 271, 282, 317, 335, 350, 408, 426, 455, 479, 534, 591, 637, 673, 684, 687, 723, 763, 773, 807, 825, 836, 869, 878, 899, 950, 964, 979, 988, 1039, 1061, 1064, 1074, 1117, 1132, 1139, 1165, 1197, 1234, 1257, 1267, 1283, 1295, 1302, 1324, 1331, 1337, 1345, 1368, 1388, 1390, 1407, 1473, 1475, 1487, 1496, 1498, 1603, 1607, 1768, 3032, 3037, 3056, 3068, 3070, 3082, 3107, 3129, 3130, 3134, 3288, 3668
Zero-point energy: 587 kJ/mol
Entropy at 298.15 K (vibrations below 60 cm^-1 counted as 60): 525.6 J/(mol K)
Rotational constants (GHz): 0.664, 0.316, 0.284